Distorted molecules, calculated positions (Å) and forces (kcal/mol/Å, ±0.2). Atoms in the order of the SMILES, hydrogens last

COC(=O)CCl

Energy above the relaxed shape: 74.7 kcal/mol

atom x y z Fx Fy Fz
C1 -0.403 1.871 -0.616 -10.9 -62.1 92.5
O2 0.269 0.765 0.190 -4.8 47.1 17.1
C3 -0.064 -0.392 -0.244 37.5 -124.2 7.2
O4 -0.667 -0.721 -1.226 -12.9 18.1 -1.0
C5 0.694 -1.611 0.674 -408.7 -12.7 31.7
Cl6 0.472 -3.298 0.329 -5.1 6.4 -11.2
H7 -0.185 2.717 -0.076 16.8 44.8 23.6
H8 0.150 1.770 -1.446 11.8 4.9 -87.2
H9 -1.431 1.628 -0.423 -13.2 3.4 -33.6
H10 0.378 -1.399 1.839 -1.3 -15.0 -63.6
H11 1.505 -1.404 0.786 390.8 89.3 24.5

OB(O)COCc1ccccc1

Energy above the relaxed shape: 162.1 kcal/mol

atom x y z Fx Fy Fz
O1 -2.246 2.250 1.653 17.4 -23.0 -37.7
B2 -2.168 2.867 0.387 -0.9 15.5 26.2
O3 -2.900 4.078 0.201 248.8 -107.1 -332.6
C4 -1.196 2.249 -0.741 -6.9 34.1 6.7
O5 -0.644 1.115 -0.263 34.7 -93.4 65.8
C6 0.248 0.306 -1.058 13.7 104.6 -77.5
C7 0.745 -0.952 -0.492 193.5 281.9 109.8
C8 2.007 -0.709 0.433 -88.7 -239.8 9.1
C9 2.527 -2.004 1.214 -327.0 53.4 -224.6
C10 1.763 -3.186 0.850 36.6 70.8 -3.6
C11 0.768 -3.219 -0.075 -68.2 -64.7 14.0
C12 0.192 -2.023 -0.589 -20.2 -243.0 19.5
H13 -1.750 1.364 1.672 -21.5 48.8 -8.3
H14 -3.315 4.164 0.858 -225.3 59.1 344.1
H15 -0.380 2.922 -1.010 -6.9 13.2 -10.6
H16 -1.792 1.954 -1.558 -18.2 8.9 -40.0
H17 1.195 1.025 -1.314 -42.7 -36.4 14.0
H18 -0.250 0.242 -2.087 11.1 -13.3 26.8
H19 2.604 0.051 0.554 56.4 106.3 2.3
H20 3.329 -1.857 1.573 242.5 23.0 128.5
H21 2.085 -4.075 1.200 22.6 -65.1 30.6
H22 0.168 -4.331 -0.188 42.3 79.6 0.6
H23 -0.595 -2.080 -1.169 -93.0 -13.3 -63.0

COCCCC#N

Energy above the relaxed shape: 27.4 kcal/mol

atom x y z Fx Fy Fz
C1 1.499 -0.852 -1.641 -104.3 56.2 -152.2
O2 0.303 -0.267 -1.208 -9.2 7.2 34.1
C3 -0.038 -0.780 0.089 -18.1 -76.3 -49.3
C4 -1.250 -0.092 0.585 -54.6 -45.5 -1.5
C5 -1.028 1.347 0.842 -39.9 19.3 -1.9
C6 0.003 1.583 1.790 88.1 22.8 73.7
N7 0.918 1.777 2.527 -64.3 -14.7 -49.2
H8 2.262 -0.652 -1.106 118.8 19.9 98.8
H9 1.317 -1.823 -1.927 1.2 -59.3 -2.6
H10 1.713 -0.303 -2.651 -6.2 -21.7 36.2
H11 -0.326 -1.927 -0.072 14.7 46.9 10.7
H12 0.825 -0.778 0.715 12.7 7.6 17.8
H13 -2.056 -0.233 -0.231 27.1 9.4 28.6
H14 -1.678 -0.626 1.505 18.4 16.9 -27.1
H15 -0.749 1.824 -0.069 5.2 10.3 -16.9
H16 -1.977 1.801 1.169 10.2 1.1 0.7